Computed deprotonation enthalpies of COC(C[N+](=O)[O-])=NCCCO (isolated molecules, 298.15 K, ±0.5 kcal/mol)

ion formed                    atom  deprotonation enthalpy (kcal/mol)
COC([CH-][N+](=O)[O-])=NCCCO  C     335.4